Bond dissociation enthalpy by substituent (computed, gas phase, 298.15 K, ±0.5 kcal/mol):

{"substituent": "trimethylsilyl", "molecule": "C=CC(OC(=O)CC(F)F)[Si](C)(C)C", "product": "C=C[C](OC(=O)CC(F)F)[Si](C)(C)C + [H]", "bond_dissociation_enthalpy_kcal_per_mol": 82.9}
{"substituent": "H", "molecule": "C=CCOC(=O)CC(F)F", "product": "C=C[CH]OC(=O)CC(F)F + [H]", "bond_dissociation_enthalpy_kcal_per_mol": 83.8}
{"substituent": "chloromethyl", "molecule": "C=CC(CCl)OC(=O)CC(F)F", "product": "C=C[C](CCl)OC(=O)CC(F)F + [H]", "bond_dissociation_enthalpy_kcal_per_mol": 85.2}
{"substituent": "trifluoromethyl", "molecule": "C=CC(OC(=O)CC(F)F)C(F)(F)F", "product": "C=C[C](OC(=O)CC(F)F)C(F)(F)F + [H]", "bond_dissociation_enthalpy_kcal_per_mol": 89.6}
{"substituent": "fluoro", "molecule": "C=CC(F)OC(=O)CC(F)F", "product": "C=C[C](F)OC(=O)CC(F)F + [H]", "bond_dissociation_enthalpy_kcal_per_mol": 90.3}

{"substituent": "dimethylamino", "molecule": "CN(C)CNc1cccc(N(C)C)c1", "product": "[CH2]N(C)C + CN(C)c1cccc([NH])c1", "bond_dissociation_enthalpy_kcal_per_mol": 67.1}
{"substituent": "methyl", "molecule": "Cc1cccc(NCN(C)C)c1", "product": "Cc1cccc([NH])c1 + [CH2]N(C)C", "bond_dissociation_enthalpy_kcal_per_mol": 67.2}
{"substituent": "mercapto", "molecule": "CN(C)CNc1cccc(S)c1", "product": "[CH2]N(C)C + [NH]c1cccc(S)c1", "bond_dissociation_enthalpy_kcal_per_mol": 68.3}
{"substituent": "carboxy", "molecule": "CN(C)CNc1cccc(C(=O)O)c1", "product": "[CH2]N(C)C + [NH]c1cccc(C(=O)O)c1", "bond_dissociation_enthalpy_kcal_per_mol": 69.1}
{"substituent": "methylsulfonyl", "molecule": "CN(C)CNc1cccc(S(C)(=O)=O)c1", "product": "[CH2]N(C)C + CS(=O)(=O)c1cccc([NH])c1", "bond_dissociation_enthalpy_kcal_per_mol": 70.3}

{"substituent": "hydroxymethyl", "molecule": "hydroxymethylcyclopentane, OCC1CCCC1", "product": "OCC1[CH]CCC1 + [H]", "bond_dissociation_enthalpy_kcal_per_mol": 96.3}
{"substituent": "formyl", "molecule": "formylcyclopentane, O=CC1CCCC1", "product": "O=CC1[CH]CCC1 + [H]", "bond_dissociation_enthalpy_kcal_per_mol": 96.8}
{"substituent": "nitro", "molecule": "nitrocyclopentane, O=[N+]([O-])C1CCCC1", "product": "O=[N+]([O-])C1[CH]CCC1 + [H]", "bond_dissociation_enthalpy_kcal_per_mol": 96.9}
{"substituent": "methoxy", "molecule": "methoxycyclopentane, COC1CCCC1", "product": "COC1[CH]CCC1 + [H]", "bond_dissociation_enthalpy_kcal_per_mol": 97.0}
{"substituent": "ethynyl", "molecule": "ethynylcyclopentane, C#CC1CCCC1", "product": "C#CC1[CH]CCC1 + [H]", "bond_dissociation_enthalpy_kcal_per_mol": 97.6}